**Reaction enthalpies from bond strengths (calculated, isolated molecules, 298.15 K, bond dissociation enthalpies in kcal/mol, machine-learned potential, ±0.6 kcal/mol)**

Cc1ccc(CC(=O)OC(=O)CS)cc1 + CCl -> Cc1ccc(C)cc1 + O=C(CS)OC(=O)CCl; broken C-C in Cc1ccc(CC(=O)OC(=O)CS)cc1 100.5, C-Cl in CCl 83.6; formed C-C in Cc1ccc(C)cc1 103.2, C-Cl in O=C(CS)OC(=O)CCl 76.1; ΔH 184.1 - 179.3 = 4.8 kcal/mol